# Geometry (computed, isolated molecules, Å, at the energy minimum)

## CC[C@H]1CC[C@H](CC#N)C1, C9H15N

25
CC[C@H]1CC[C@H](CC#N)C1 C9H15N
C -0.854 -2.638 -1.373
C 0.428 -1.819 -1.315
C 0.421 -0.782 -0.205
C 1.714 0.025 -0.087
C 1.302 1.209 0.779
C -0.070 1.605 0.214
C -0.975 2.302 1.233
C -1.286 1.429 2.366
N -1.510 0.708 3.241
C -0.667 0.297 -0.361
H -1.021 -3.161 -0.431
H -0.816 -3.381 -2.168
H -1.720 -2.001 -1.555
H 1.282 -2.487 -1.176
H 0.586 -1.307 -2.270
H 0.261 -1.293 0.750
H 2.020 0.373 -1.078
H 2.536 -0.554 0.332
H 1.193 0.876 1.814
H 2.011 2.036 0.767
H 0.082 2.316 -0.599
H -0.498 3.204 1.617
H -1.916 2.600 0.769
H -0.916 0.428 -1.416
H -1.587 0.015 0.153

Rotational constants (GHz): 2.035, 0.828, 0.708

## CC(=O)N[C@H]1C[C@H]([N+](=O)[O-])OC1=O, C6H8N2O5

21
CC(=O)N[C@H]1C[C@H]([N+](=O)[O-])OC1=O C6H8N2O5
C -0.420 3.057 -1.558
C -0.169 1.872 -0.666
O 0.142 1.977 0.506
N -0.302 0.641 -1.245
C -0.269 -0.535 -0.418
C 1.074 -0.839 0.241
C 0.646 -1.440 1.576
N 0.558 -2.947 1.407
O -0.400 -3.378 0.788
O 1.488 -3.599 1.848
O -0.621 -0.953 1.883
C -1.227 -0.429 0.770
O -2.330 0.005 0.787
H 0.399 3.761 -1.441
H -1.334 3.544 -1.223
H -0.523 2.785 -2.605
H -0.735 0.577 -2.148
H -0.609 -1.381 -1.012
H 1.700 -1.521 -0.329
H 1.610 0.085 0.430
H 1.322 -1.284 2.408

Rotational constants (GHz): 1.951, 0.488, 0.459

## NNCN1[C@H](NN)CC[C@H](F)[C@H]1/N=C\N1CCCS1, C10H22FN7S

41
NNCN1[C@H](NN)CC[C@H](F)[C@H]1/N=C\N1CCCS1 C10H22FN7S
N -2.600 -1.572 -2.414
N -2.159 -1.613 -1.058
C -2.218 -0.327 -0.387
N -1.149 0.521 -0.899
C -1.364 1.953 -0.712
N -2.656 2.295 -1.304
N -3.111 3.610 -1.007
C -0.221 2.718 -1.378
C 1.149 2.274 -0.894
C 1.290 0.783 -1.082
F 1.293 0.491 -2.445
C 0.140 0.036 -0.428
N 0.248 0.234 1.018
C 0.612 -0.691 1.807
N 1.013 -2.007 1.557
C 1.505 -2.756 2.711
C 3.011 -2.509 2.761
C 3.528 -2.653 1.326
S 2.066 -2.385 0.249
H -1.813 -1.238 -2.956
H -3.328 -0.866 -2.514
H -2.748 -2.275 -0.573
H -3.158 0.198 -0.562
H -2.112 -0.516 0.690
H -1.429 2.222 0.352
H -2.577 2.230 -2.312
H -3.584 3.573 -0.115
H -2.337 4.261 -0.915
H -0.348 3.788 -1.204
H -0.297 2.543 -2.453
H 1.943 2.787 -1.438
H 1.270 2.490 0.168
H 2.229 0.408 -0.677
H 0.178 -1.014 -0.719
H 0.544 -0.486 2.876
H 1.287 -3.811 2.550
H 0.991 -2.424 3.611
H 3.186 -1.493 3.114
H 3.519 -3.197 3.434
H 4.304 -1.928 1.096
H 3.902 -3.655 1.127

Rotational constants (GHz): 0.578, 0.207, 0.192

## NNCN1[C@H](NN)CC[C@H](F)[C@@H]1/N=C\N1CCCS1, C10H22FN7S

41
NNCN1[C@H](NN)CC[C@H](F)[C@@H]1/N=C\N1CCCS1 C10H22FN7S
N -1.367 -3.025 3.126
N -1.679 -2.129 2.060
C -0.619 -2.073 1.047
N -0.927 -1.004 0.125
C -1.650 -1.406 -1.101
N -2.833 -2.184 -0.851
N -3.787 -1.428 -0.103
C -0.732 -2.148 -2.067
C 0.489 -1.294 -2.404
C 1.187 -0.792 -1.157
F 1.761 -1.883 -0.500
C 0.177 -0.118 -0.226
N 0.795 0.354 0.991
C 1.000 1.588 1.190
N 0.735 2.694 0.365
C 1.120 3.991 0.922
C 2.579 4.209 0.526
C 2.709 3.794 -0.944
S 1.268 2.705 -1.270
H -0.361 -3.058 3.276
H -1.653 -3.951 2.839
H -1.741 -1.202 2.466
H 0.353 -1.882 1.504
H -0.572 -3.058 0.567
H -1.985 -0.474 -1.563
H -2.577 -3.026 -0.344
H -4.692 -1.840 -0.286
H -3.582 -1.524 0.887
H -1.289 -2.391 -2.971
H -0.410 -3.091 -1.619
H 1.203 -1.853 -3.010
H 0.181 -0.421 -2.986
H 1.996 -0.105 -1.398
H -0.280 0.695 -0.806
H 1.368 1.878 2.174
H 0.477 4.751 0.481
H 0.969 3.986 2.000
H 2.895 5.240 0.674
H 3.209 3.568 1.144
H 3.637 3.264 -1.138
H 2.631 4.644 -1.617

Rotational constants (GHz): 0.559, 0.199, 0.184

## CC[C@H]1C[C@H](F)NC[C@@]1(Cl)Br, C7H12BrClFN

23
CC[C@H]1C[C@H](F)NC[C@@]1(Cl)Br C7H12BrClFN
C 1.799 1.967 1.089
C 1.477 0.479 1.126
C 0.161 0.142 0.433
C 0.231 0.381 -1.076
C -1.058 0.024 -1.782
F -2.030 0.986 -1.400
N -1.473 -1.286 -1.461
C -1.653 -1.530 -0.041
C -0.347 -1.276 0.700
Cl -0.681 -1.501 2.437
Br 0.970 -2.615 0.158
H 1.973 2.323 0.075
H 2.698 2.176 1.666
H 0.984 2.554 1.515
H 1.420 0.148 2.163
H 2.282 -0.090 0.657
H -0.622 0.788 0.845
H 0.447 1.429 -1.270
H 1.034 -0.219 -1.506
H -0.969 0.120 -2.862
H -2.283 -1.569 -1.991
H -2.400 -0.870 0.413
H -1.962 -2.561 0.110

Rotational constants (GHz): 0.772, 0.591, 0.501

## CC(=O)/C=C/C=C\[SiH3], C6H10OSi

18
CC(=O)/C=C/C=C\[SiH3] C6H10OSi
C 2.385 1.339 0.679
C 2.343 -0.064 1.230
O 3.271 -0.519 1.873
C 1.150 -0.899 0.982
C 0.081 -0.501 0.270
C -1.067 -1.358 0.038
C -2.161 -1.031 -0.678
Si -2.537 0.559 -1.567
H 2.278 1.330 -0.405
H 3.335 1.790 0.947
H 1.569 1.935 1.088
H 1.191 -1.891 1.416
H 0.061 0.493 -0.158
H -1.005 -2.343 0.490
H -2.925 -1.800 -0.752
H -1.456 1.549 -1.409
H -2.722 0.280 -3.004
H -3.791 1.130 -1.039

Rotational constants (GHz): 4.113, 0.638, 0.558